# Calculated isomers (gas phase, 298.15 K)

## C7H8FNO (±0.8 kJ/mol)

| isomer | relative enthalpy (kJ/mol) |
| --- | --- |
| C=C[C@H](C#N)OC/C=C/F | 0.0 |
| C=C[C@H](C#N)OC/C=C\F | 1.8 |

## C5H8O2 (±0.7 kJ/mol)

| isomer | relative enthalpy (kJ/mol) |
| --- | --- |
| C1C[C@H]2CO[C@H]2O1 | 0.0 |
| C1C[C@H]2CO[C@@H]2O1 | 170.6 |

## C14H10F3N3O2 (±4 kJ/mol)

| isomer | relative enthalpy (kJ/mol) |
| --- | --- |
| Oc1ccc2c(C(F)(F)F)cc([C@H](O)c3ncn[nH]3)cc2c1 | 0.0 |
| CC(=O)Nc1ccc(F)c(C(=O)C(F)(F)c2cncnc2)c1 | 63.4 |